Relaxed molecules: calculated positions (Å); atoms in the order of the SMILES, hydrogens last

# CC(C)(C)/C=C\c1cccc(CF)c1

C1: at (-0.020, -1.775, 0.337)
C2: at (-0.991, -1.836, -0.841)
C3: at (-2.105, -2.829, -0.491)
C4: at (-0.258, -2.341, -2.089)
C5: at (-1.657, -0.518, -1.170)
C6: at (-1.287, 0.745, -0.927)
C7: at (-0.041, 1.233, -0.293)
C8: at (1.182, 1.154, -0.958)
C9: at (2.347, 1.630, -0.363)
C10: at (2.302, 2.191, 0.906)
C11: at (1.083, 2.298, 1.577)
C12: at (1.026, 2.932, 2.931)
F13: at (1.183, 4.313, 2.824)
C14: at (-0.076, 1.830, 0.969)
H15: at (0.292, -2.789, 0.594)
H16: at (0.872, -1.198, 0.109)
H17: at (-0.495, -1.333, 1.213)
H18: at (-1.681, -3.816, -0.295)
H19: at (-2.646, -2.507, 0.399)
H20: at (-2.819, -2.922, -1.310)
H21: at (0.556, -1.668, -2.358)
H22: at (0.162, -3.331, -1.904)
H23: at (-0.936, -2.412, -2.939)
H24: at (-2.603, -0.636, -1.693)
H25: at (-1.975, 1.523, -1.242)
H26: at (1.218, 0.715, -1.946)
H27: at (3.289, 1.557, -0.888)
H28: at (3.205, 2.557, 1.375)
H29: at (0.066, 2.749, 3.410)
H30: at (1.830, 2.573, 3.573)
H31: at (-1.022, 1.912, 1.490)

C5=C6 Z: C2 and C7 on the same side

# C[Si](C)(C)C(=O)CC(=O)C(F)(F)F

C1: at (0.979, 0.405, -2.421)
Si2: at (0.609, -0.699, -0.973)
C3: at (1.622, -2.262, -1.024)
C4: at (-1.210, -1.096, -0.842)
C5: at (1.224, 0.232, 0.599)
O6: at (2.416, 0.469, 0.688)
C7: at (0.301, 0.653, 1.738)
C8: at (-0.799, 1.553, 1.251)
O9: at (-0.818, 2.092, 0.177)
C10: at (-1.976, 1.756, 2.229)
F11: at (-2.807, 2.694, 1.822)
F12: at (-1.521, 2.085, 3.442)
F13: at (-2.652, 0.607, 2.346)
H14: at (2.042, 0.646, -2.450)
H15: at (0.417, 1.335, -2.349)
H16: at (0.714, -0.086, -3.359)
H17: at (2.685, -2.023, -0.996)
H18: at (1.398, -2.913, -0.178)
H19: at (1.421, -2.822, -1.939)
H20: at (-1.830, -0.205, -0.925)
H21: at (-1.499, -1.774, -1.647)
H22: at (-1.451, -1.595, 0.100)
H23: at (-0.144, -0.228, 2.209)
H24: at (0.877, 1.180, 2.503)

# C[C@@H](O)[C@@H](O)S(C)(=O)=O

C1: at (1.035, 0.067, -2.031)
C2: at (0.289, 1.019, -1.120)
O3: at (-1.068, 1.192, -1.500)
C4: at (0.330, 0.670, 0.376)
O5: at (-0.520, 1.512, 1.092)
S6: at (-0.175, -1.055, 0.643)
C7: at (-0.564, -1.115, 2.361)
O8: at (0.955, -1.906, 0.399)
O9: at (-1.395, -1.265, -0.101)
H10: at (2.059, -0.081, -1.686)
H11: at (1.056, 0.485, -3.035)
H12: at (0.552, -0.908, -2.068)
H13: at (0.728, 2.014, -1.190)
H14: at (-1.488, 0.323, -1.441)
H15: at (1.341, 0.742, 0.776)
H16: at (-1.229, 1.741, 0.473)
H17: at (-0.819, -2.154, 2.556)
H18: at (-1.400, -0.457, 2.566)
H19: at (0.316, -0.827, 2.930)

C2 [C@@H]: H13, O3, C4 clockwise seen from C1
C4 [C@@H]: H15, O5, S6 clockwise seen from C2